Geometry and vibrations of O=C[C@@H](O)C(=O)OCCc1ccccc1, C11H12O4, computed (gas phase, Å, at the energy minimum)

27
O=C[C@@H](O)C(=O)OCCc1ccccc1 C11H12O4
C -1.7763 -0.3488 -2.0076
H -2.3373 1.7044 -2.1512
C 1.4734 -0.2514 0.4517
O -0.0871 1.8022 -0.9340
C 0.4667 -2.4165 0.0596
C 1.3113 -0.4471 1.8234
O -3.4721 0.7400 -0.7242
O -1.0968 -0.3996 -2.9979
C 1.0115 2.1586 -0.0681
H 2.4009 0.8993 -1.0939
H 0.1429 -3.1809 -0.6333
H 0.6260 2.3444 0.9312
H -3.3035 0.8456 0.2218
C 0.3066 -2.6000 1.4276
C 0.7342 -1.6123 2.3101
C -1.2181 1.4266 -0.3527
O -1.4593 1.4416 0.8287
C 1.0479 -1.2475 -0.4246
H -2.1349 -1.2498 -1.4813
H -0.1440 -3.5066 1.8057
C -2.2494 0.9533 -1.3647
H 1.4233 3.0738 -0.4850
H 2.8822 1.3655 0.5348
H 1.1634 -1.1051 -1.4911
C 2.0381 1.0391 -0.0757
H 0.6162 -1.7498 3.3756
H 1.6342 0.3211 2.5150

Vibrational wavenumbers, cm⁻¹: 26, 34, 54, 72, 75, 109, 114, 216, 228, 284, 341, 354, 381, 398, 412, 436, 466, 500, 532, 581, 628, 690, 712, 736, 765, 781, 863, 872, 894, 934, 980, 991, 1008, 1016, 1020, 1029, 1050, 1069, 1081, 1116, 1148, 1173, 1200, 1224, 1234, 1239, 1281, 1303, 1315, 1334, 1362, 1385, 1398, 1412, 1436, 1482, 1491, 1505, 1535, 1634, 1655, 1780, 1795, 2959, 3048, 3076, 3087, 3103, 3152, 3169, 3178, 3188, 3196, 3208, 3725
Zero-point energy: 5.843 eV
Entropy at 298.15 K (vibrations below 60 cm^-1 counted as 60): 499.6 J/(mol K)
Rotational constants (GHz): 0.818, 0.502, 0.441